Calculated isomers (isolated molecules, 298.15 K)

C7H13ClOS (±0.8 kJ/mol)

| isomer | relative enthalpy (kJ/mol) |
| --- | --- |
| C=C(C)[C@@H](Cl)CC[S@](C)=O | 0.0 |
| C=C(C)[C@@H](Cl)CC[S@@](C)=O | 0.0 |

C11H17F2NO3S2 (±1.2 kJ/mol)

| isomer | relative enthalpy (kJ/mol) |
| --- | --- |
| CS[C@@]1(F)CC[C@@H](F)[C@]2(O)CSCC[C@@]2([N+](=O)[O-])C1 | 0.0 |
| CS[C@@]1(F)CC[C@@H](F)[C@@]2(O)CSCC[C@]2([N+](=O)[O-])C1 | 11.3 |
| CS[C@@]1(F)CC[C@H](F)[C@@]2(O)CSCC[C@@]2([N+](=O)[O-])C1 | 18.0 |
| CS[C@@]1(F)CC[C@@H](F)[C@@]2(O)CSCC[C@@]2([N+](=O)[O-])C1 | 19.1 |

C11H11BN6O4 (±1.3 kJ/mol)

| isomer | relative enthalpy (kJ/mol) |
| --- | --- |
| Cc1nc(C(=O)Nc2cc(B(O)O)ccn2)nnc1/C=N\O | 0.0 |
| Cc1nc(C(=O)Nc2cc(B(O)O)ccn2)nnc1/C=N/O | 1.2 |

C5H4O3S (±1.7 kJ/mol)

| isomer | relative enthalpy (kJ/mol) |
| --- | --- |
| O=C(O)c1ccc(O)s1 | 0.0 |
| O=C(O)c1cocc1S | 37.0 |

C12H12N4O3 (±3 kJ/mol)

| isomer | relative enthalpy (kJ/mol) |
| --- | --- |
| COc1[nH]nc(C(=O)O)c1/C=N/c1ccc(C)nc1 | 0.0 |
| COC(=O)c1[nH]cc(C(C)=O)c1Cc1cnncn1 | 0.4 |
| Nc1cc(N/C=N\O)c(O)c(C(=O)c2cc[nH]c2)c1 | 36.3 |
| COc1ccc(OCc2cncc(/C=N/O)n2)cn1 | 180.2 |
| COC(=O)c1c(Cc2ccnnn2)cccc1NO | 228.2 |
| C#C[C@@H](O)CC1(/N=C/c2nc(C=O)nnc2O)CC1 | 353.8 |

C8H12O (±0.8 kJ/mol)

| isomer | relative enthalpy (kJ/mol) |
| --- | --- |
| C[C@H]1C=C[C@@H](CO)C=C1 | 0.0 |
| C[C@H]1C=C[C@H](CO)C=C1 | 0.5 |

C3H3F4NO (±0.8 kJ/mol)

| isomer | relative enthalpy (kJ/mol) |
| --- | --- |
| F[C@@H]1N[C@H]1OC(F)(F)F | 0.0 |
| F[C@@H]1N[C@@H]1OC(F)(F)F | 6.6 |

C8H12F3NO3S (±1.1 kJ/mol)

| isomer | relative enthalpy (kJ/mol) |
| --- | --- |
| COCC(=O)N[C@@H]1CS[C@@H](OC(F)(F)F)C1 | 0.0 |
| COCC(=O)N[C@@H]1CS[C@H](OC(F)(F)F)C1 | 7.3 |